**Conformers, calculated (gas phase, atoms numbered as in the SMILES, hydrogens last, machine-learned potential, ±0.4 kJ/mol)**

COC/C=C(\O)Cc1ccc([N+](=O)[O-])cc1:

conformer	shape	ΔE (kJ/mol)
1	C1-O2-C3-C4 71°; O2-C3-C4-C5 33°; C4-C5-O6-H23 -8°; C4-C5-C7-C8 109°; C5-C7-C8-C9 -87°; hydrogen bond O6-H···O2 1.85 Å	0.0
2	C1-O2-C3-C4 179°; O2-C3-C4-C5 -8°; C4-C5-O6-H23 2°; C4-C5-C7-C8 -1°; C5-C7-C8-C9 92°; hydrogen bond O6-H···O2 1.79 Å	1.7
3	C1-O2-C3-C4 -178°; O2-C3-C4-C5 12°; C4-C5-O6-H23 -4°; C4-C5-C7-C8 112°; C5-C7-C8-C9 80°; hydrogen bond O6-H···O2 1.80 Å	2.4
4	C1-O2-C3-C4 -176°; O2-C3-C4-C5 13°; C4-C5-O6-H23 -3°; C4-C5-C7-C8 -111°; C5-C7-C8-C9 104°; hydrogen bond O6-H···O2 1.80 Å	2.7
5	C1-O2-C3-C4 178°; O2-C3-C4-C5 -13°; C4-C5-O6-H23 3°; C4-C5-C7-C8 114°; C5-C7-C8-C9 105°; hydrogen bond O6-H···O2 1.81 Å	3.0

COC/C=C(\O)Cc1ccco1:

conformer	shape	ΔE (kJ/mol)
1	C1-O2-C3-C4 -71°; O2-C3-C4-C5 -34°; C4-C5-O6-H19 7°; C4-C5-C7-C8 -2°; C5-C7-C8-C9 103°; hydrogen bond O6-H···O2 1.85 Å	0.0
2	C1-O2-C3-C4 71°; O2-C3-C4-C5 34°; C4-C5-O6-H19 -9°; C4-C5-C7-C8 113°; C5-C7-C8-C9 115°; hydrogen bond O6-H···O2 1.86 Å	1.0
3	C1-O2-C3-C4 179°; O2-C3-C4-C5 -15°; C4-C5-O6-H19 5°; C4-C5-C7-C8 7°; C5-C7-C8-C9 -101°; hydrogen bond O6-H···O2 1.81 Å	1.8
4	C1-O2-C3-C4 -177°; O2-C3-C4-C5 9°; C4-C5-O6-H19 -1°; C4-C5-C7-C8 -109°; C5-C7-C8-C9 -103°; hydrogen bond O6-H···O2 1.81 Å	5.0
5	C1-O2-C3-C4 178°; O2-C3-C4-C5 -8°; C4-C5-O6-H19 1°; C4-C5-C7-C8 110°; C5-C7-C8-C9 62°; hydrogen bond O6-H···O2 1.80 Å	7.2

COCC/C(O)=C\C=O:

conformer	shape	ΔE (kJ/mol)
1	C1-O2-C3-C4 176°; O2-C3-C4-C5 -66°; C3-C4-C5-O6 49°; C4-C5-O6-H17 -9°; C5-C7-C8-O9 -2°; hydrogen bond O6-H···O2 1.81 Å	0.0
2	C1-O2-C3-C4 175°; O2-C3-C4-C5 -67°; C3-C4-C5-O6 52°; C4-C5-O6-H17 -11°; C5-C7-C8-O9 179°; hydrogen bond O6-H···O2 1.82 Å	3.4
3	C1-O2-C3-C4 -82°; O2-C3-C4-C5 -63°; C3-C4-C5-O6 42°; C4-C5-O6-H17 -7°; C5-C7-C8-O9 -4°; hydrogen bond O6-H···O2 1.79 Å	5.9
4	C1-O2-C3-C4 -177°; O2-C3-C4-C5 69°; C3-C4-C5-O6 81°; C4-C5-O6-H17 -176°; C5-C7-C8-O9 179°	13.3

COCC/C(O)=C/CCl:

conformer	shape	ΔE (kJ/mol)
1	C1-O2-C3-C4 176°; O2-C3-C4-C5 -68°; C3-C4-C5-O6 56°; C4-C5-O6-H17 -15°; C5-C7-C8-Cl9 -113°; hydrogen bond O6-H···O2 1.87 Å	0.0
2	C1-O2-C3-C4 175°; O2-C3-C4-C5 -67°; C3-C4-C5-O6 55°; C4-C5-O6-H17 -14°; C5-C7-C8-Cl9 110°; hydrogen bond O6-H···O2 1.87 Å	1.1
3	C1-O2-C3-C4 83°; O2-C3-C4-C5 65°; C3-C4-C5-O6 -52°; C4-C5-O6-H17 18°; C5-C7-C8-Cl9 115°; hydrogen bond O6-H···O2 1.86 Å	7.0
4	C1-O2-C3-C4 176°; O2-C3-C4-C5 -66°; C3-C4-C5-O6 -64°; C4-C5-O6-H17 160°; C5-C7-C8-Cl9 63°	11.9
5	C1-O2-C3-C4 -179°; O2-C3-C4-C5 -179°; C3-C4-C5-O6 -66°; C4-C5-O6-H17 162°; C5-C7-C8-Cl9 63°	12.4

COCC/C(O)=C\CCl:

conformer	shape	ΔE (kJ/mol)
1	C1-O2-C3-C4 -175°; O2-C3-C4-C5 68°; C3-C4-C5-O6 -55°; C4-C5-O6-H17 14°; C5-C7-C8-Cl9 -87°; hydrogen bond O6-H···O2 1.86 Å	0.0
2	C1-O2-C3-C4 177°; O2-C3-C4-C5 -66°; C3-C4-C5-O6 55°; C4-C5-O6-H17 -15°; C5-C7-C8-Cl9 -92°; hydrogen bond O6-H···O2 1.87 Å	2.2
3	C1-O2-C3-C4 176°; O2-C3-C4-C5 -67°; C3-C4-C5-O6 56°; C4-C5-O6-H17 -16°; C5-C7-C8-Cl9 -97°; hydrogen bond O6-H···O2 1.86 Å	2.3
4	C1-O2-C3-C4 82°; O2-C3-C4-C5 65°; C3-C4-C5-O6 -50°; C4-C5-O6-H17 15°; C5-C7-C8-Cl9 -89°; hydrogen bond O6-H···O2 1.84 Å	6.9
5	C1-O2-C3-C4 -177°; O2-C3-C4-C5 70°; C3-C4-C5-O6 81°; C4-C5-O6-H17 -177°; C5-C7-C8-Cl9 -101°	7.9

COCC/C(O)=C/F:

conformer	shape	ΔE (kJ/mol)
1	C1-O2-C3-C4 176°; O2-C3-C4-C5 -68°; C3-C4-C5-O6 -62°; C4-C5-O6-H16 178°	0.0
2	C1-O2-C3-C4 178°; O2-C3-C4-C5 -180°; C3-C4-C5-O6 62°; C4-C5-O6-H16 180°	0.4
3	C1-O2-C3-C4 177°; O2-C3-C4-C5 -65°; C3-C4-C5-O6 57°; C4-C5-O6-H16 -18°; hydrogen bond O6-H···O2 1.90 Å	0.4
4	C1-O2-C3-C4 -178°; O2-C3-C4-C5 -68°; C3-C4-C5-O6 -164°; C4-C5-O6-H16 -178°	3.4
5	C1-O2-C3-C4 -180°; O2-C3-C4-C5 180°; C3-C4-C5-O6 180°; C4-C5-O6-H16 179°	5.2